# Calculated proton affinities of CC(=O)CNC(=O)NCOC(C)=O (gas phase, 298.15 K, ±0.6 kcal/mol)

{"ion_formed": "CC(=O)CNC(=[OH+])NCOC(C)=O", "atom": "O", "proton_affinity_kcal_per_mol": 224.4}